**Bond lengths and angles, calculated (isolated molecules, atoms numbered as in the SMILES, hydrogens last)**

CS[C@H]1COCC[C@H](S[C@@H]([C@H](C)Oc2ncc[nH]2)[Si](C)(C)C)S1

bond,length (Å)
C1-S2,1.798
S2-C3,1.818
C3-C4,1.528
C4-O5,1.409
O5-C6,1.427
C6-C7,1.525
C7-C8,1.523
C8-S9,1.821
S9-C10,1.812
C10-C11,1.527
C11-C12,1.510
C11-O13,1.449
O13-C14,1.340
C14:N15,1.307
N15:C16,1.389
C16:C17,1.362
C17:N18,1.382
C10-Si19,1.903
Si19-C20,1.868
Si19-C21,1.868
Si19-C22,1.864
C8-S23,1.814
S23-C3,1.815
N18:C14,1.352

angle,value (degrees)
C1-S2-C3,102.4
S2-C3-C4,106.8
S2-C3-S23,116.1
C4-C3-S23,113.1
C3-C4-O5,113.8
C4-O5-C6,114.6
O5-C6-C7,113.3
C6-C7-C8,113.2
C7-C8-S9,114.4
C7-C8-S23,114.3
S9-C8-S23,105.2
C8-S9-C10,103.2
S9-C10-C11,114.9
S9-C10-Si19,107.4

CS[C@H]1COCC[C@H](S[C@@H]([C@@H](C)Oc2ncc[nH]2)[Si](C)(C)C)S1

bond,length (Å)
C1-S2,1.802
S2-C3,1.804
C3-C4,1.532
C4-O5,1.407
O5-C6,1.418
C6-C7,1.523
C7-C8,1.526
C8-S9,1.827
S9-C10,1.811
C10-C11,1.533
C11-C12,1.509
C11-O13,1.449
O13-C14,1.334
C14:N15,1.307
N15:C16,1.389
C16:C17,1.359
C17:N18,1.386
C10-Si19,1.905
Si19-C20,1.869
Si19-C21,1.868
Si19-C22,1.866
C8-S23,1.826
S23-C3,1.808
N18:C14,1.354

angle,value (degrees)
C1-S2-C3,101.3
S2-C3-C4,110.9
S2-C3-S23,111.9
C4-C3-S23,114.4
C3-C4-O5,114.9
C4-O5-C6,116.1
O5-C6-C7,111.0
C6-C7-C8,115.3
C7-C8-S9,109.4
C7-C8-S23,113.3
S9-C8-S23,114.1
C8-S9-C10,102.1
S9-C10-C11,111.7
S9-C10-Si19,107.3

CS[C@H]1COCCC[C@H]1/N=C/c1cccnn1

bond,length (Å)
C1-S2,1.803
S2-C3,1.819
C3-C4,1.524
C4-O5,1.414
O5-C6,1.419
C6-C7,1.528
C7-C8,1.528
C8-C9,1.533
C9-N10,1.453
N10=C11,1.271
C11-C12,1.473
C12:C13,1.399
C13:C14,1.373
C14:C15,1.396
C15:N16,1.329
N16:N17,1.332
C9-C3,1.534
N17:C12,1.333

angle,value (degrees)
C1-S2-C3,99.5
S2-C3-C4,109.4
S2-C3-C9,108.8
C4-C3-C9,115.2
C3-C4-O5,113.6
C4-O5-C6,113.0
O5-C6-C7,113.8
C6-C7-C8,115.3
C7-C8-C9,117.1
C8-C9-N10,110.7
C8-C9-C3,112.2
N10-C9-C3,109.8
C9-N10-C11,116.9
N10-C11-C12,121.0

CS[C@H]1COCCC[C@H]1/N=C\c1cccnn1

bond,length (Å)
C1-S2,1.803
S2-C3,1.813
C3-C4,1.527
C4-O5,1.409
O5-C6,1.418
C6-C7,1.522
C7-C8,1.536
C8-C9,1.526
C9-N10,1.461
N10=C11,1.272
C11-C12,1.487
C12:C13,1.400
C13:C14,1.374
C14:C15,1.393
C15:N16,1.330
N16:N17,1.331
C9-C3,1.542
N17:C12,1.337

angle,value (degrees)
C1-S2-C3,100.0
S2-C3-C4,109.3
S2-C3-C9,115.7
C4-C3-C9,111.2
C3-C4-O5,115.2
C4-O5-C6,114.8
O5-C6-C7,112.6
C6-C7-C8,117.0
C7-C8-C9,116.1
C8-C9-N10,106.8
C8-C9-C3,115.2
N10-C9-C3,109.4
C9-N10-C11,121.8
N10-C11-C12,130.8

CS[C@H]1COCCC[C@@H]1/N=C/c1cccnn1

bond,length (Å)
C1-S2,1.803
S2-C3,1.822
C3-C4,1.527
C4-O5,1.413
O5-C6,1.415
C6-C7,1.525
C7-C8,1.527
C8-C9,1.531
C9-N10,1.453
N10=C11,1.270
C11-C12,1.473
C12:C13,1.399
C13:C14,1.373
C14:C15,1.396
C15:N16,1.329
N16:N17,1.332
C9-C3,1.532
N17:C12,1.334

angle,value (degrees)
C1-S2-C3,100.3
S2-C3-C4,108.4
S2-C3-C9,110.7
C4-C3-C9,114.5
C3-C4-O5,110.7
C4-O5-C6,115.2
O5-C6-C7,113.9
C6-C7-C8,113.2
C7-C8-C9,112.5
C8-C9-N10,108.1
C8-C9-C3,114.6
N10-C9-C3,107.8
C9-N10-C11,117.1
N10-C11-C12,120.9

CS[C@H]1CON(C[C@@]2(/C=N/O)CCCCCO2)C1

bond,length (Å)
C1-S2,1.801
S2-C3,1.806
C3-C4,1.539
C4-O5,1.416
O5-N6,1.460
N6-C7,1.453
C7-C8,1.528
C8-C9,1.509
C9=N10,1.272
N10-O11,1.403
C8-C12,1.534
C12-C13,1.530
C13-C14,1.528
C14-C15,1.524
C15-C16,1.517
C16-O17,1.426
N6-C18,1.466
C18-C3,1.533
O17-C8,1.427

angle,value (degrees)
C1-S2-C3,101.4
S2-C3-C4,115.6
S2-C3-C18,114.8
C4-C3-C18,102.1
C3-C4-O5,105.1
C4-O5-N6,101.8
O5-N6-C7,104.0
O5-N6-C18,101.0
C7-N6-C18,114.6
N6-C7-C8,112.8
C7-C8-C9,108.8
C7-C8-C12,108.8
C7-C8-O17,105.5
C9-C8-C12,113.0